**Calculated conformers of CC(=O)C[C@H](O)COC(C)=O (gas phase, atoms numbered as in the SMILES, hydrogens last, from a machine-learned potential, ±0.1 kcal/mol)**

conformer: shape | energy above the lowest (kcal/mol)
1: C1-C2-C4-C5 162°; C2-C4-C5-O6 54°; C4-C5-O6-H18 -53°; C4-C5-C7-O8 72°; C5-C7-O8-C9 -91°; hydrogen bond O6-H···O3 1.99 Å | 0.00
2: C1-C2-C4-C5 -171°; C2-C4-C5-O6 -63°; C4-C5-O6-H18 61°; C4-C5-C7-O8 57°; C5-C7-O8-C9 -100°; hydrogen bond O6-H···O3 2.07 Å | 1.10
3: C1-C2-C4-C5 -173°; C2-C4-C5-O6 -61°; C4-C5-O6-H18 65°; C4-C5-C7-O8 -169°; C5-C7-O8-C9 82°; hydrogen bond O6-H···O3 2.09 Å | 1.34
4: C1-C2-C4-C5 -168°; C2-C4-C5-O6 -63°; C4-C5-O6-H18 63°; C4-C5-C7-O8 -57°; C5-C7-O8-C9 -85°; hydrogen bond O6-H···O3 2.08 Å | 1.37
5: C1-C2-C4-C5 -180°; C2-C4-C5-O6 -167°; C4-C5-O6-H18 -148°; C4-C5-C7-O8 60°; C5-C7-O8-C9 90°; hydrogen bond O6-H···O11 2.07 Å | 1.53